Computed positions (nm) and forces (kJ/mol/nm, ±9), a distorted molecule. Atoms in the order of the SMILES, hydrogens last

C[S@](=O)C(=O)CCl

Energy above the relaxed shape: 209.7 kJ/mol

atom x y z Fx Fy Fz
C1 0.0721 -0.1227 0.1326 -1722 -4091 541
S2 -0.0702 -0.1106 0.0182 -248 892 547
O3 -0.0348 -0.1630 -0.1142 381 -507 -628
C4 -0.0574 0.0808 0.0046 -141 -4353 2939
O5 -0.0619 0.1385 0.1065 -183 1684 1833
C6 -0.0424 0.1276 -0.1229 1252 -7680 -5155
Cl7 -0.0335 0.2770 -0.1423 772 11364 -826
H8 0.1574 -0.0990 0.0779 1530 503 -566
H9 0.0489 -0.0652 0.2188 66 667 572
H10 0.0754 -0.2415 0.1678 -37 3016 -1023
H11 0.0460 0.0816 -0.1812 -908 -290 1453
H12 -0.1186 0.0959 -0.1924 -762 -1205 312